**Proton affinities (computed, gas phase, 298.15 K, from a machine-learned potential, ±0.02 eV)**

**CCC=NCC(C)=O**

ion formed: atom, proton affinity (eV)
CCC=[NH+]CC(C)=O: N, 9.875

**CN(C)N1C=CNC=C1**

C[NH+](C)N1C=CNC=C1: N, 10.136
CN(C)[NH+]1C=CNC=C1: N, 9.937
CN(C)N1C=C[NH2+]C=C1: N, 9.539

**COCSC[N+](=O)[O-]**

C[OH+]CSC[N+](=O)[O-]: O, 8.583
COC[SH+]C[N+](=O)[O-]: S, 8.039